Bond dissociation enthalpies, computed (gas phase, 298.15 K, some bonds left out, from a machine-learned potential, ±0.7 kcal/mol):

CC(C)c1cc(C(C)C=NO)c2cncnc2c1C(C)C:

bond: radicals formed | bond dissociation enthalpy (kcal/mol)
N-O: CC(C)c1cc(C(C)C=[N])c2cncnc2c1C(C)C + [OH] | 61.8
C-C: CC(C)c1cc([CH]C=NO)c2cncnc2c1C(C)C + [CH3] | 68.5
C-C: C[CH]c1c(C(C)C)cc(C(C)C=NO)c2cncnc12 + [CH3] | 75.4
C-C: [CH3] + C[CH]c1cc(C(C)C=NO)c2cncnc2c1C(C)C | 75.9
C-H: C[C](C=NO)c1cc(C(C)C)c(C(C)C)c2ncncc12 + [H] | 81.6
C-C: C[CH]c1cc(C(C)C)c(C(C)C)c2ncncc12 + [CH]=NO | 82.1
O-H: CC(C)c1cc(C(C)C=N[O])c2cncnc2c1C(C)C + [H] | 84.2
C-C: CC(C)c1c[c]c2cncnc2c1C(C)C + C[CH]C=NO | 86.2
C-H: C[C](C)c1cc(C(C)C=NO)c2cncnc2c1C(C)C + [H] | 89.8
C-H: C[C](C)c1c(C(C)C)cc(C(C)C=NO)c2cncnc12 + [H] | 90.6
C-C: C[CH]C + CC(C)c1[c]cc(C(C)C=NO)c2cncnc12 | 96.8
C-C: CC(C)c1[c]c2ncncc2c(C(C)C=NO)c1 + C[CH]C | 99.3
C-H: [CH2]C(C)c1c(C(C)C)cc(C(C)C=NO)c2cncnc12 + [H] | 99.4
C-H: [CH2]C(C)c1cc(C(C)C=NO)c2cncnc2c1C(C)C + [H] | 101.1
C-H: [CH2]C(C=NO)c1cc(C(C)C)c(C(C)C)c2ncncc12 + [H] | 102.5
C-H: CC(C)c1cc(C(C)C=NO)c2[c]ncnc2c1C(C)C + [H] | 103.7
C-H: CC(C)c1cc(C(C)[C]=NO)c2cncnc2c1C(C)C + [H] | 104.6
C-H: CC(C)c1cc(C(C)C=NO)c2cn[c]nc2c1C(C)C + [H] | 108.0
C-H: CC(C)c1[c]c(C(C)C=NO)c2cncnc2c1C(C)C + [H] | 109.8

CC(C)c1cc(CCc2ccccc2)ccc1Oc1nnc[nH]1:

C-C: [CH2]c1ccc(Oc2nnc[nH]2)c(C(C)C)c1 + [CH2]c1ccccc1 | 68.4
C-O: CC(C)c1[c]ccc(CCc2ccccc2)c1 + [O]c1nnc[nH]1 | 76.0
C-C: [CH3] + C[CH]c1cc(CCc2ccccc2)ccc1Oc1nnc[nH]1 | 78.6
C-O: CC(C)c1cc(CCc2ccccc2)ccc1[O] + [c]1nnc[nH]1 | 86.0
C-H: C[C](C)c1cc(CCc2ccccc2)ccc1Oc1nnc[nH]1 + [H] | 89.1
C-H: CC(C)c1cc([CH]Cc2ccccc2)ccc1Oc1nnc[nH]1 + [H] | 90.3
C-H: CC(C)c1cc(C[CH]c2ccccc2)ccc1Oc1nnc[nH]1 + [H] | 90.8
N-H: CC(C)c1cc(CCc2ccccc2)ccc1OC1=NN=C[N]1 + [H] | 93.3
C-H: [CH2]C(C)c1cc(CCc2ccccc2)ccc1Oc1nnc[nH]1 + [H] | 101.6
C-C: C[CH]C + [c]1cc(CCc2ccccc2)ccc1Oc1nnc[nH]1 | 104.5
C-C: CC(C)c1c[c]ccc1Oc1nnc[nH]1 + [CH2]Cc1ccccc1 | 106.5
C-H: CC(C)c1cc(CCc2[c]cccc2)ccc1Oc1nnc[nH]1 + [H] | 112.2
C-H: CC(C)c1cc(CCc2c[c]ccc2)ccc1Oc1nnc[nH]1 + [H] | 112.2
C-H: CC(C)c1[c]c(CCc2ccccc2)ccc1Oc1nnc[nH]1 + [H] | 112.3
C-H: CC(C)c1cc(CCc2cc[c]cc2)ccc1Oc1nnc[nH]1 + [H] | 112.7
C-H: CC(C)c1cc(CCc2ccccc2)[c]cc1Oc1nnc[nH]1 + [H] | 113.0
C-H: CC(C)c1cc(CCc2ccccc2)c[c]c1Oc1nnc[nH]1 + [H] | 114.2
C-H: CC(C)c1cc(CCc2ccccc2)ccc1Oc1nn[c][nH]1 + [H] | 117.9

CC(C)c1cc(F)cs1:

C-C: [CH3] + C[CH]c1cc(F)cs1 | 73.6
C-H: [CH2]C(C)c1cc(F)cs1 + [H] | 101.9
C-C: C[CH]C + Fc1c[c]sc1 | 106.7
C-H: CC(C)c1[c]c(F)cs1 + [H] | 116.9
C-H: CC(C)c1cc(F)[c]s1 + [H] | 119.9
C-F: CC(C)c1c[c]cs1 + [F] | 125.5

CC(C)c1cc(O)ccc1Oc1[nH]nnc1S:

C-O: CC(C)c1[c]ccc(O)c1 + [O]c1[nH]nnc1S | 64.5
C-C: [CH3] + C[CH]c1cc(O)ccc1Oc1[nH]nnc1S | 76.8
S-H: CC(C)c1cc(O)ccc1Oc1[nH]nnc1[S] + [H] | 77.7
C-O: CC(C)c1cc(O)ccc1[O] + Sc1[c][nH]nn1 | 81.3
O-H: CC(C)c1cc([O])ccc1Oc1[nH]nnc1S + [H] | 86.7
N-H: CC(C)c1cc(O)ccc1OC1=C(S)N=N[N]1 + [H] | 88.6
C-H: C[C](C)c1cc(O)ccc1Oc1[nH]nnc1S + [H] | 88.9
C-S: CC(C)c1cc(O)ccc1Oc1[c]nn[nH]1 + [SH] | 94.3
C-H: [CH2]C(C)c1cc(O)ccc1Oc1[nH]nnc1S + [H] | 101.5
C-C: C[CH]C + Oc1c[c]c(Oc2[nH]nnc2S)cc1 | 102.8
C-O: CC(C)c1c[c]ccc1Oc1[nH]nnc1S + [OH] | 111.6
C-H: CC(C)c1[c]c(O)ccc1Oc1[nH]nnc1S + [H] | 112.8
C-H: CC(C)c1cc(O)[c]cc1Oc1[nH]nnc1S + [H] | 114.0
C-H: CC(C)c1cc(O)c[c]c1Oc1[nH]nnc1S + [H] | 114.4

CC(C)c1cc(S(=O)(=O)NC2CCC2)ccc1F:

N-S: CC(C)c1cc([S](=O)=O)ccc1F + [NH]C1CCC1 | 74.9
C-C: [CH3] + C[CH]c1cc(S(=O)(=O)NC2CCC2)ccc1F | 77.5
C-S: CC(C)c1c[c]ccc1F + O=[S](=O)NC1CCC1 | 86.2
C-H: C[C](C)c1cc(S(=O)(=O)NC2CCC2)ccc1F + [H] | 88.3
C-N: CC(C)c1cc(S([NH])(=O)=O)ccc1F + [CH]1CCC1 | 95.4
C-H: CC(C)c1cc(S(=O)(=O)N[C]2CCC2)ccc1F + [H] | 97.5
N-H: CC(C)c1cc(S(=O)(=O)[N]C2CCC2)ccc1F + [H] | 100.2
C-H: CC(C)c1cc(S(=O)(=O)NC2C[CH]C2)ccc1F + [H] | 100.7
C-H: CC(C)c1cc(S(=O)(=O)NC2[CH]CC2)ccc1F + [H] | 100.8
C-H: [CH2]C(C)c1cc(S(=O)(=O)NC2CCC2)ccc1F + [H] | 102.2
C-C: C[CH]C + O=S(=O)(NC1CCC1)c1c[c]c(F)cc1 | 104.1
C-H: CC(C)c1[c]c(S(=O)(=O)NC2CCC2)ccc1F + [H] | 114.0
C-H: CC(C)c1cc(S(=O)(=O)NC2CCC2)[c]cc1F + [H] | 114.7
C-H: CC(C)c1cc(S(=O)(=O)NC2CCC2)c[c]c1F + [H] | 115.3
C-F: CC(C)c1[c]ccc(S(=O)(=O)NC2CCC2)c1 + [F] | 125.6

CC(C)c1cc(S(=O)(=O)NP(C)C(N)C#CS(C)(=O)=O)nnn1:

C-P: C[P]NS(=O)(=O)c1cc(C(C)C)nnn1 + CS(=O)(=O)C#C[CH]N | 57.9
C-N: CC(C)c1cc(S(=O)(=O)NP(C)[CH]C#CS(C)(=O)=O)nnn1 + [NH2] | 72.0
N-S: CC(C)c1cc([S](=O)=O)nnn1 + CP([NH])C(N)C#CS(C)(=O)=O | 74.0
C-H: CC(C)c1cc(S(=O)(=O)NP(C)[C](N)C#CS(C)(=O)=O)nnn1 + [H] | 74.6
C-S: CC(C)c1cc(S(=O)(=O)NP(C)C(N)C#C[S](=O)=O)nnn1 + [CH3] | 75.9
C-C: [CH3] + C[CH]c1cc(S(=O)(=O)NP(C)C(N)C#CS(C)(=O)=O)nnn1 | 76.2
C-P: CC(C)c1cc(S(=O)(=O)N[P]C(N)C#CS(C)(=O)=O)nnn1 + [CH3] | 76.9
C-S: CC(C)c1c[c]nnn1 + CP(N[S](=O)=O)C(N)C#CS(C)(=O)=O | 81.7
C-H: C[C](C)c1cc(S(=O)(=O)NP(C)C(N)C#CS(C)(=O)=O)nnn1 + [H] | 83.3
N-H: CC(C)c1cc(S(=O)(=O)[N]P(C)C(N)C#CS(C)(=O)=O)nnn1 + [H] | 91.9
N-P: CC(C)c1cc(S([NH])(=O)=O)nnn1 + C[P]C(N)C#CS(C)(=O)=O | 92.7
C-S: [C]#CC(N)P(C)NS(=O)(=O)c1cc(C(C)C)nnn1 + C[S](=O)=O | 97.7
C-H: [CH2]P(NS(=O)(=O)c1cc(C(C)C)nnn1)C(N)C#CS(C)(=O)=O + [H] | 98.7
N-H: CC(C)c1cc(S(=O)(=O)NP(C)C([NH])C#CS(C)(=O)=O)nnn1 + [H] | 101.0
C-H: [CH2]C(C)c1cc(S(=O)(=O)NP(C)C(N)C#CS(C)(=O)=O)nnn1 + [H] | 101.6
C-C: C[CH]C + CP(NS(=O)(=O)c1c[c]nnn1)C(N)C#CS(C)(=O)=O | 102.3
C-H: [CH2]S(=O)(=O)C#CC(N)P(C)NS(=O)(=O)c1cc(C(C)C)nnn1 + [H] | 104.2
C-H: CC(C)c1[c]c(S(=O)(=O)NP(C)C(N)C#CS(C)(=O)=O)nnn1 + [H] | 111.7
C-C: CC(C)c1cc(S(=O)(=O)NP(C)[CH]N)nnn1 + [C]#CS(C)(=O)=O | 116.1